Calculated positions (Å), relaxed molecules. Atoms in the order of the SMILES, hydrogens last

28
C11H14O3
C -5.042 -1.203 -1.463
O -4.097 -0.197 -1.761
C -2.860 -0.335 -1.208
C -2.470 -1.399 -0.401
C -1.175 -1.427 0.109
C -0.246 -0.420 -0.156
C 1.085 -0.535 0.438
C 2.128 0.309 0.367
O 2.070 1.466 -0.353
C 3.437 0.030 1.042
C 3.887 1.148 1.965
O 4.219 2.275 1.144
C -0.662 0.640 -0.981
C -1.946 0.679 -1.494
H -5.231 -1.263 -0.390
H -4.712 -2.178 -1.825
H -5.955 -0.918 -1.976
H -3.150 -2.202 -0.165
H -0.883 -2.260 0.736
H 1.255 -1.430 1.022
H 2.838 2.001 -0.111
H 4.218 -0.116 0.291
H 3.353 -0.891 1.616
H 4.763 0.836 2.536
H 3.085 1.410 2.660
H 4.324 3.049 1.699
H 0.027 1.435 -1.216
H -2.265 1.495 -2.127

Bonds of each atom but hydrogen, with their lengths:
C1: O2 1.412, H15 1.091, H16 1.091, H17 1.085
O2: C1 1.412, C3 1.362
C3: O2 1.362, C4 1.391, C14 1.395
C4: C3 1.391, C5 1.392, H18 1.078
C5: C4 1.392, C6 1.395, H19 1.083
C6: C5 1.395, C7 1.462, C13 1.406
C7: C6 1.462, C8 1.344, H20 1.082
C8: C7 1.344, O9 1.364, C10 1.499
O9: C8 1.364, H21 0.967
C10: C8 1.499, C11 1.518, H22 1.093, H23 1.088
C11: C10 1.518, O12 1.433, H24 1.091, H25 1.093
O12: C11 1.433, H26 0.958
C13: C6 1.406, C14 1.383, H27 1.078
C14: C3 1.395, C13 1.383, H28 1.081

Double bond: C7=C8
Aromatic bonds: C3:C4, C3:C14, C4:C5, C5:C6, C6:C13, C13:C14

SMILES: COc1ccc(/C=C(\O)CCO)cc1

---

28
C10H15PS2
C -3.598 -1.663 -0.317
P -2.676 -0.108 0.010
C -2.089 0.279 -1.687
C -1.131 -0.756 0.783
S -0.330 -2.106 -0.136
S 1.329 -2.514 0.962
C 2.586 -1.404 0.231
C 2.209 0.039 0.316
C 1.718 0.706 -0.804
C 1.294 2.029 -0.710
C 1.354 2.695 0.507
C 1.853 2.038 1.630
C 2.277 0.720 1.533
H -3.039 -2.377 -0.921
H -4.524 -1.410 -0.835
H -3.863 -2.133 0.630
H -2.946 0.591 -2.283
H -1.605 -0.566 -2.174
H -1.388 1.112 -1.640
H -0.435 0.077 0.877
H -1.378 -1.115 1.782
H 3.487 -1.620 0.809
H 2.752 -1.711 -0.799
H 1.656 0.182 -1.748
H 0.914 2.536 -1.586
H 1.019 3.720 0.584
H 1.906 2.553 2.579
H 2.647 0.205 2.411

Bonds of each atom but hydrogen, with their lengths:
C1: P2 1.837, H14 1.090, H15 1.091, H16 1.090
P2: C1 1.837, C3 1.837, C4 1.845
C3: P2 1.837, H17 1.089, H18 1.089, H19 1.090
C4: P2 1.845, S5 1.819, H20 1.090, H21 1.090
S5: C4 1.819, S6 2.031
S6: S5 2.031, C7 1.829
C7: S6 1.829, C8 1.494, H22 1.092, H23 1.088
C8: C7 1.494, C9 1.393, C13 1.396
C9: C8 1.393, C10 1.392, H24 1.081
C10: C9 1.392, C11 1.389, H25 1.081
C11: C10 1.389, C12 1.393, H26 1.081
C12: C11 1.393, C13 1.388, H27 1.081
C13: C8 1.396, C12 1.388, H28 1.083

Aromatic bonds: C8:C9, C8:C13, C9:C10, C10:C11, C11:C12, C12:C13

SMILES: CP(C)CSSCc1ccccc1